**Computed proton affinity by substituent (isolated molecules, 298.15 K, machine-learned potential, ±0.02 eV)**

| substituent | molecule | product | proton affinity (eV) |
| --- | --- | --- | --- |
| nitro | CN(C)CNC[N+](=O)[O-] | CN(C)C[NH2+]C[N+](=O)[O-] | 9.013 |
| fluoro | CN(C)CNCF | CN(C)C[NH2+]CF | 9.220 |
| hydroxy | CN(C)CNCO | CN(C)C[NH2+]CO | 9.488 |
| acetoxy | CC(=O)OCNCN(C)C | CC(=O)OC[NH2+]CN(C)C | 9.609 |
| acetyl | CC(=O)CNCN(C)C | CC(=O)C[NH2+]CN(C)C | 9.842 |
| phenyl | CN(C)CNCc1ccccc1 | CN(C)C[NH2+]Cc1ccccc1 | 9.963 |
| cyclopropyl | CN(C)CNCC1CC1 | CN(C)C[NH2+]CC1CC1 | 9.985 |
| aminomethyl | CN(C)CNCCN | CN(C)C[NH2+]CCN | 10.183 |